# Computed enthalpies of isomers (isolated molecules, 298.15 K)

## C10H6ClNO3 (±3 kJ/mol)

isomer                         enthalpy above the lowest of these (kJ/mol)
O=C(O)c1cc(-c2ccc(Cl)cc2)no1   118
O=C(O)C(=O)c1ccc2cc[nH]c2c1Cl  0

## C8H13NO2 (±0.9 kJ/mol)

isomer                       enthalpy above the lowest of these (kJ/mol)
COC(=O)[C@@H]1C=CCC[C@H]1N   0
COC(=O)[C@@H]1C=CCC[C@@H]1N  3

## C7H12O (±0.8 kJ/mol)

isomer                  enthalpy above the lowest of these (kJ/mol)
CO[C@@H]1C[C@H]1C1CC1   0
CO[C@@H]1C[C@@H]1C1CC1  2

## C10H13N (±0.9 kJ/mol)

isomer              enthalpy above the lowest of these (kJ/mol)
CC/C=C\c1ccc(N)cc1  8
CC/C=C/c1ccc(N)cc1  0

## C18H24OS (±1.3 kJ/mol)

isomer                                    enthalpy above the lowest of these (kJ/mol)
Cc1cccc(CC(=O)[C@@]23CCCC[C@H]2SCC3)c1C   21
Cc1cccc(CC(=O)[C@@]23CCCC[C@@H]2SCC3)c1C  0

## C9H13PS (±0.9 kJ/mol)

isomer                enthalpy above the lowest of these (kJ/mol)
C/C(=C\P(C)C)c1cccs1  0
C/C(=C/P(C)C)c1cccs1  9

## C18H23N3O2S (±1.4 kJ/mol)

isomer                                                    enthalpy above the lowest of these (kJ/mol)
CS[C@@]12[C@H](CC[C@@H]1OCc1cccc(/C=N/O)c1)NCC[C@@H]2C#N  0
CS[C@@]12[C@H](C#N)CCN[C@@H]1CC[C@H]2OCc1cccc(/C=N\O)c1   10
CS[C@@]12[C@@H](C#N)CCN[C@@H]1CC[C@H]2OCc1cccc(/C=N/O)c1  8
CS[C@@]12[C@H](C#N)CCN[C@H]1CC[C@@H]2OCc1cccc(/C=N/O)c1   10

## C8H7BrO2S (±0.9 kJ/mol)

isomer                   enthalpy above the lowest of these (kJ/mol)
O=C(/C=C(\O)c1cccs1)CBr  0
O=C(/C=C(/O)c1cccs1)CBr  53